Conformers, computed (gas phase, atoms numbered as in the SMILES, hydrogens last, from a machine-learned potential, ±0.1 kcal/mol)

FC(F)(F)COCc1ccc(C(F)(F)F)cc1

conformer,shape,energy above the lowest (kcal/mol)
1,F1-C2-C5-O6 -173°; C2-C5-O6-C7 -79°; C5-O6-C7-C8 -58°; O6-C7-C8-C9 123°; C10-C11-C12-F13 -92°,0.00
2,F1-C2-C5-O6 62°; C2-C5-O6-C7 -175°; C5-O6-C7-C8 68°; O6-C7-C8-C9 -135°; C10-C11-C12-F13 -87°,0.01
3,F1-C2-C5-O6 -180°; C2-C5-O6-C7 179°; C5-O6-C7-C8 177°; O6-C7-C8-C9 -34°; C10-C11-C12-F13 -92°,0.75
4,F1-C2-C5-O6 53°; C2-C5-O6-C7 79°; C5-O6-C7-C8 -101°; O6-C7-C8-C9 -28°; C10-C11-C12-F13 22°,1.52

CP(C)[C@H]1CCNCN1/C=N/O

conformer,shape,energy above the lowest (kcal/mol)
1,C1-P2-C4-C5 168°; C8-N9-C10-N11 -150°; C10-N11-O12-H28 -180°,0.00
2,C1-P2-C4-C5 173°; C8-N9-C10-N11 -2°; C10-N11-O12-H28 -178°,0.80
3,C1-P2-C4-C5 -102°; C8-N9-C10-N11 2°; C10-N11-O12-H28 -178°,3.25
4,C1-P2-C4-C5 -178°; C8-N9-C10-N11 -155°; C10-N11-O12-H28 179°,3.47

CC(C)(C)N1CC[C@H](C2CC2)C1

conformer,shape,energy above the lowest (kcal/mol)
1,C1-C2-N5-C6 175°; C7-C8-C9-C10 84°,0.00
2,C1-C2-N5-C6 -56°; C7-C8-C9-C10 157°,0.10
3,C1-C2-N5-C6 173°; C7-C8-C9-C10 -158°,0.76
4,C1-C2-N5-C6 -62°; C7-C8-C9-C10 37°,0.92
5,C1-C2-N5-C6 65°; C7-C8-C9-C10 -75°,1.37

COc1ccc(C)c(C(=O)O)c1

conformer,shape,energy above the lowest (kcal/mol)
1,C1-O2-C3-C4 180°; C6-C8-C9-O10 -4°; C8-C9-O11-H21 180°,0.00
2,C1-O2-C3-C4 0°; C6-C8-C9-O10 6°; C8-C9-O11-H21 -179°,0.43
3,C1-O2-C3-C4 -179°; C6-C8-C9-O10 179°; C8-C9-O11-H21 180°,0.75
4,C1-O2-C3-C4 1°; C6-C8-C9-O10 177°; C8-C9-O11-H21 -180°,1.60
5,C1-O2-C3-C4 1°; C6-C8-C9-O10 -36°; C8-C9-O11-H21 -7°,5.28

C/C(=C/c1ccncc1)Oc1ccccc1

conformer,shape,energy above the lowest (kcal/mol)
1,C2-C3-C4-C5 -180°; C1-C2-O10-C11 -67°; C2-O10-C11-C12 155°,0.00
2,C2-C3-C4-C5 -173°; C1-C2-O10-C11 -71°; C2-O10-C11-C12 158°,0.02

C/C(=C\c1ccncc1)Oc1ccccc1

conformer,shape,energy above the lowest (kcal/mol)
1,C2-C3-C4-C5 -146°; C1-C2-O10-C11 -174°; C2-O10-C11-C12 -107°,0.00
2,C2-C3-C4-C5 -36°; C1-C2-O10-C11 -67°; C2-O10-C11-C12 159°,1.19
3,C2-C3-C4-C5 37°; C1-C2-O10-C11 -55°; C2-O10-C11-C12 -36°,1.38
4,C2-C3-C4-C5 -142°; C1-C2-O10-C11 -60°; C2-O10-C11-C12 -33°,1.39